Bond strengths, computed (gas phase, 298.15 K, from a machine-learned potential, ±0.5 kcal/mol)

COC(=O)c1coc(S)n1:

| bond | radicals formed | bond dissociation enthalpy (kcal/mol) |
| --- | --- | --- |
| S-H | COC(=O)c1coc([S])n1 + [H] | 81.1 |
| C-O | [CH3] + [O]C(=O)c1coc(S)n1 | 88.9 |
| C-S | COC(=O)c1co[c]n1 + [SH] | 94.2 |
| C-H | [CH2]OC(=O)c1coc(S)n1 + [H] | 99.3 |
| C-O | C[O] + O=[C]c1coc(S)n1 | 100.5 |
| C-C | CO[C]=O + Sc1n[c]co1 | 112.1 |
| C-H | COC(=O)c1[c]oc(S)n1 + [H] | 123.0 |

COC(=O)c1nc(C(=O)O)co1:

| bond | radicals formed | bond dissociation enthalpy (kcal/mol) |
| --- | --- | --- |
| C-O | [CH3] + [O]C(=O)c1nc(C(=O)O)co1 | 90.9 |
| C-H | [CH2]OC(=O)c1nc(C(=O)O)co1 + [H] | 99.9 |
| C-O | C[O] + O=[C]c1nc(C(=O)O)co1 | 101.6 |
| C-C | CO[C]=O + O=C(O)c1co[c]n1 | 109.4 |
| C-O | COC(=O)c1nc([C]=O)co1 + [OH] | 110.3 |
| C-C | COC(=O)c1n[c]co1 + O=[C]O | 111.0 |
| O-H | COC(=O)c1nc(C([O])=O)co1 + [H] | 111.5 |
| C-H | COC(=O)c1nc(C(=O)O)[c]o1 + [H] | 123.3 |

COC(=O)c1nc(C(C)C)co1:

| bond | radicals formed | bond dissociation enthalpy (kcal/mol) |
| --- | --- | --- |
| C-C | C[CH]c1coc(C(=O)OC)n1 + [CH3] | 78.7 |
| C-H | COC(=O)c1nc([C](C)C)co1 + [H] | 86.9 |
| C-O | [CH3] + CC(C)c1coc(C([O])=O)n1 | 88.9 |
| C-H | [CH2]OC(=O)c1nc(C(C)C)co1 + [H] | 99.4 |
| C-O | C[O] + CC(C)c1coc([C]=O)n1 | 100.2 |
| C-H | [CH2]C(C)c1coc(C(=O)OC)n1 + [H] | 102.8 |
| C-C | CO[C]=O + CC(C)c1co[c]n1 | 108.5 |
| C-C | COC(=O)c1n[c]co1 + C[CH]C | 110.0 |
| C-H | COC(=O)c1nc(C(C)C)[c]o1 + [H] | 121.4 |

COC(=O)c1nc(C(F)(F)F)co1:

| bond | radicals formed | bond dissociation enthalpy (kcal/mol) |
| --- | --- | --- |
| C-O | [CH3] + [O]C(=O)c1nc(C(F)(F)F)co1 | 90.7 |
| C-H | [CH2]OC(=O)c1nc(C(F)(F)F)co1 + [H] | 99.8 |
| C-O | C[O] + O=[C]c1nc(C(F)(F)F)co1 | 101.4 |
| C-C | CO[C]=O + FC(F)(F)c1co[c]n1 | 109.3 |
| C-C | COC(=O)c1n[c]co1 + F[C](F)F | 114.4 |
| C-F | COC(=O)c1nc([C](F)F)co1 + [F] | 121.2 |
| C-H | COC(=O)c1nc(C(F)(F)F)[c]o1 + [H] | 123.0 |

COC(=O)c1nc(C)co1:

| bond | radicals formed | bond dissociation enthalpy (kcal/mol) |
| --- | --- | --- |
| C-O | [CH3] + Cc1coc(C([O])=O)n1 | 89.1 |
| C-H | [CH2]c1coc(C(=O)OC)n1 + [H] | 92.0 |
| C-H | [CH2]OC(=O)c1nc(C)co1 + [H] | 99.4 |
| C-O | C[O] + Cc1coc([C]=O)n1 | 100.2 |
| C-C | CO[C]=O + Cc1co[c]n1 | 108.6 |
| C-C | COC(=O)c1n[c]co1 + [CH3] | 112.0 |
| C-H | COC(=O)c1nc(C)[c]o1 + [H] | 121.3 |

COC(=O)c1nc(C=O)co1:

| bond | radicals formed | bond dissociation enthalpy (kcal/mol) |
| --- | --- | --- |
| C-O | [CH3] + [O]C(=O)c1nc(C=O)co1 | 90.3 |
| C-H | COC(=O)c1nc([C]=O)co1 + [H] | 92.4 |
| C-H | [CH2]OC(=O)c1nc(C=O)co1 + [H] | 99.7 |
| C-O | C[O] + O=[C]c1nc(C=O)co1 | 101.1 |
| C-C | COC(=O)c1n[c]co1 + [CH]=O | 104.0 |
| C-C | CO[C]=O + O=Cc1co[c]n1 | 109.0 |
| C-H | COC(=O)c1nc(C=O)[c]o1 + [H] | 122.5 |

COC(=O)c1nc(CN)co1:

| bond | radicals formed | bond dissociation enthalpy (kcal/mol) |
| --- | --- | --- |
| C-N | [CH2]c1coc(C(=O)OC)n1 + [NH2] | 75.5 |
| C-H | COC(=O)c1nc([CH]N)co1 + [H] | 83.1 |
| C-O | [CH3] + NCc1coc(C([O])=O)n1 | 89.1 |
| C-H | [CH2]OC(=O)c1nc(CN)co1 + [H] | 100.0 |
| N-H | COC(=O)c1nc(C[NH])co1 + [H] | 100.1 |
| C-O | C[O] + NCc1coc([C]=O)n1 | 100.3 |
| C-C | COC(=O)c1n[c]co1 + [CH2]N | 103.9 |
| C-C | CO[C]=O + NCc1co[c]n1 | 108.6 |
| C-H | COC(=O)c1nc(CN)[c]o1 + [H] | 121.4 |

COC(=O)c1nc(CO)co1:

| bond | radicals formed | bond dissociation enthalpy (kcal/mol) |
| --- | --- | --- |
| C-O | [CH2]c1coc(C(=O)OC)n1 + [OH] | 83.2 |
| C-H | COC(=O)c1nc([CH]O)co1 + [H] | 83.5 |
| C-O | [CH3] + [O]C(=O)c1nc(CO)co1 | 89.7 |
| C-H | [CH2]OC(=O)c1nc(CO)co1 + [H] | 99.5 |
| C-O | C[O] + O=[C]c1nc(CO)co1 | 100.7 |
| O-H | COC(=O)c1nc(C[O])co1 + [H] | 105.9 |
| C-C | COC(=O)c1n[c]co1 + [CH2]O | 107.4 |
| C-C | CO[C]=O + OCc1co[c]n1 | 108.8 |
| C-H | COC(=O)c1nc(CO)[c]o1 + [H] | 121.8 |